Enthalpies of homolysis (calculated, gas phase, 298.15 K, ±0.5 kcal/mol)

C=CC1CC1C#CC:

| bond | radicals formed | enthalpy of homolysis (kcal/mol) |
| --- | --- | --- |
| C-H | [CH2]C#CC1CC1C=C + hydrogen atom ([H]) | 90.5 |
| C-H | C=C[C]1CC1C#CC + hydrogen atom ([H]) | 96.6 |
| C-H | C=CC1C[C]1C#CC + hydrogen atom ([H]) | 98.5 |
| C-H | C=[C]C1CC1C#CC + hydrogen atom ([H]) | 107.2 |
| C-H | C=CC1[CH]C1C#CC + hydrogen atom ([H]) | 109.6 |
| C-C | vinyl radical ([CH]=C) + CC#CC1[CH]C1 | 110.6 |
| C-H | [CH]=CC1CC1C#CC + hydrogen atom ([H]) | 111.4 |
| C-C | [C]#CC1CC1C=C + methyl radical ([CH3]) | 123.2 |
| C-C | C=CC1[CH]C1 + [C]#CC | 133.1 |

CC(=S)c1ccc(C#N)cc1:

| bond | radicals formed | enthalpy of homolysis (kcal/mol) |
| --- | --- | --- |
| C-C | methyl radical ([CH3]) + N#Cc1ccc([C]=S)cc1 | 82.1 |
| C-H | [CH2]C(=S)c1ccc(C#N)cc1 + hydrogen atom ([H]) | 84.5 |
| C-C | C[C]=S + N#Cc1cc[c]cc1 | 98.6 |
| C-H | CC(=S)c1[c]cc(C#N)cc1 + hydrogen atom ([H]) | 112.1 |
| C-H | CC(=S)c1c[c]c(C#N)cc1 + hydrogen atom ([H]) | 114.6 |
| C-C | CC(=S)c1cc[c]cc1 + [C]#N | 133.0 |

CC(=O)Nc1nc2c(c(Cl)c1N)CCCCC2:

| bond | radicals formed | enthalpy of homolysis (kcal/mol) |
| --- | --- | --- |
| C-N | acetyl radical (C[C]=O) + [NH]c1nc2c(c(Cl)c1N)CCCCC2 | 77.9 |
| C-H | CC(=O)Nc1nc2c(c(Cl)c1N)CCCC[CH]2 + hydrogen atom ([H]) | 89.6 |
| C-C | methyl radical ([CH3]) + Nc1c(N[C]=O)nc2c(c1Cl)CCCCC2 | 89.7 |
| C-H | CC(=O)Nc1nc2c(c(Cl)c1N)[CH]CCCC2 + hydrogen atom ([H]) | 90.2 |
| N-H | CC(=O)Nc1nc2c(c(Cl)c1[NH])CCCCC2 + hydrogen atom ([H]) | 90.8 |
| N-H | CC(=O)[N]c1nc2c(c(Cl)c1N)CCCCC2 + hydrogen atom ([H]) | 92.0 |
| C-Cl | CC(=O)Nc1nc2c([c]c1N)CCCCC2 + chlorine atom ([Cl]) | 97.1 |
| C-H | [CH2]C(=O)Nc1nc2c(c(Cl)c1N)CCCCC2 + hydrogen atom ([H]) | 97.9 |
| C-H | CC(=O)Nc1nc2c(c(Cl)c1N)CCC[CH]C2 + hydrogen atom ([H]) | 98.3 |
| C-H | CC(=O)Nc1nc2c(c(Cl)c1N)C[CH]CCC2 + hydrogen atom ([H]) | 98.3 |
| C-H | CC(=O)Nc1nc2c(c(Cl)c1N)CC[CH]CC2 + hydrogen atom ([H]) | 98.7 |
| C-N | CC(=O)Nc1[c]c(Cl)c2c(n1)CCCCC2 + amino radical ([NH2]) | 107.0 |
| C-N | CC([NH])=O + Nc1[c]nc2c(c1Cl)CCCCC2 | 109.7 |

CC#CC=C=Cc1ccc(F)cc1:

| bond | radicals formed | enthalpy of homolysis (kcal/mol) |
| --- | --- | --- |
| C-H | CC#C[C]=C=Cc1ccc(F)cc1 + hydrogen atom ([H]) | 76.6 |
| C-H | CC#CC=C=[C]c1ccc(F)cc1 + hydrogen atom ([H]) | 81.3 |
| C-H | [CH2]C#CC=C=Cc1ccc(F)cc1 + hydrogen atom ([H]) | 88.1 |
| C-C | [CH]=C=CC#CC + Fc1cc[c]cc1 | 90.9 |
| C-C | [C]#CC + [CH]=C=Cc1ccc(F)cc1 | 108.7 |
| C-H | CC#CC=C=Cc1[c]cc(F)cc1 + hydrogen atom ([H]) | 113.3 |
| C-H | CC#CC=C=Cc1c[c]c(F)cc1 + hydrogen atom ([H]) | 115.0 |
| C-C | methyl radical ([CH3]) + [C]#CC=C=Cc1ccc(F)cc1 | 123.5 |
| C-F | CC#CC=C=Cc1cc[c]cc1 + fluorine atom ([F]) | 126.6 |

NC(=O)C1COC(O)C1:

| bond | radicals formed | enthalpy of homolysis (kcal/mol) |
| --- | --- | --- |
| C-C | N[C]=O + OC1C[CH]CO1 | 86.9 |
| C-H | NC(=O)C1[CH]OC(O)C1 + hydrogen atom ([H]) | 93.4 |
| C-H | NC(=O)[C]1COC(O)C1 + hydrogen atom ([H]) | 93.5 |
| C-H | NC(=O)C1CO[C](O)C1 + hydrogen atom ([H]) | 98.1 |
| C-O | NC(=O)C1C[CH]OC1 + hydroxyl radical ([OH]) | 100.1 |
| C-H | NC(=O)C1[CH]C(O)OC1 + hydrogen atom ([H]) | 100.6 |
| C-N | amino radical ([NH2]) + O=[C]C1COC(O)C1 | 100.9 |
| O-H | NC(=O)C1COC([O])C1 + hydrogen atom ([H]) | 107.4 |
| N-H | [NH]C(=O)C1COC(O)C1 + hydrogen atom ([H]) | 113.0 |

O=NOCc1ccccc1:

| bond | radicals formed | enthalpy of homolysis (kcal/mol) |
| --- | --- | --- |
| N-O | [N]=O + [O]Cc1ccccc1 | 41.1 |
| C-O | [O]N=O + benzyl radical ([CH2]c1ccccc1) | 46.7 |
| C-H | O=NO[CH]c1ccccc1 + hydrogen atom ([H]) | 84.8 |
| C-C | [CH2]ON=O + phenyl radical ([c]1ccccc1) | 99.7 |
| C-H | O=NOCc1c[c]ccc1 + hydrogen atom ([H]) | 112.9 |
| C-H | O=NOCc1cc[c]cc1 + hydrogen atom ([H]) | 112.9 |
| C-H | O=NOCc1[c]cccc1 + hydrogen atom ([H]) | 113.0 |

COc1cc(C(C)C)cc([N+](=O)[O-])c1:

| bond | radicals formed | enthalpy of homolysis (kcal/mol) |
| --- | --- | --- |
| C-O | methyl radical ([CH3]) + CC(C)c1cc([O])cc([N+](=O)[O-])c1 | 67.9 |
| C-N | COc1c[c]cc(C(C)C)c1 + O=[N+][O-] | 74.2 |
| C-C | C[CH]c1cc(OC)cc([N+](=O)[O-])c1 + methyl radical ([CH3]) | 77.2 |
| C-H | COc1cc([C](C)C)cc([N+](=O)[O-])c1 + hydrogen atom ([H]) | 87.1 |
| C-H | [CH2]Oc1cc(C(C)C)cc([N+](=O)[O-])c1 + hydrogen atom ([H]) | 98.5 |
| C-H | [CH2]C(C)c1cc(OC)cc([N+](=O)[O-])c1 + hydrogen atom ([H]) | 101.8 |
| C-C | COc1c[c]cc([N+](=O)[O-])c1 + isopropyl radical (C[CH]C) | 102.2 |
| C-O | methoxy radical (C[O]) + CC(C)c1c[c]cc([N+](=O)[O-])c1 | 102.9 |
| C-H | COc1[c]c(C(C)C)cc([N+](=O)[O-])c1 + hydrogen atom ([H]) | 113.2 |
| C-H | COc1cc(C(C)C)[c]c([N+](=O)[O-])c1 + hydrogen atom ([H]) | 115.6 |
| C-H | COc1[c]c([N+](=O)[O-])cc(C(C)C)c1 + hydrogen atom ([H]) | 115.8 |

NCCOC(=O)c1cccc(-c2ccccc2)c1:

| bond | radicals formed | enthalpy of homolysis (kcal/mol) |
| --- | --- | --- |
| C-C | [CH2]N + [CH2]OC(=O)c1cccc(-c2ccccc2)c1 | 82.7 |
| C-N | amino radical ([NH2]) + [CH2]COC(=O)c1cccc(-c2ccccc2)c1 | 87.0 |
| C-H | N[CH]COC(=O)c1cccc(-c2ccccc2)c1 + hydrogen atom ([H]) | 89.0 |
| C-O | [CH2]CN + [O]C(=O)c1cccc(-c2ccccc2)c1 | 90.3 |
| C-H | NC[CH]OC(=O)c1cccc(-c2ccccc2)c1 + hydrogen atom ([H]) | 98.0 |
| C-O | NCC[O] + O=[C]c1cccc(-c2ccccc2)c1 | 100.4 |
| N-H | [NH]CCOC(=O)c1cccc(-c2ccccc2)c1 + hydrogen atom ([H]) | 100.7 |
| C-C | NCCO[C]=O + [c]1cccc(-c2ccccc2)c1 | 107.4 |
| C-H | NCCOC(=O)c1cccc(-c2[c]cccc2)c1 + hydrogen atom ([H]) | 112.6 |
| C-H | NCCOC(=O)c1cc[c]c(-c2ccccc2)c1 + hydrogen atom ([H]) | 112.7 |
| C-H | NCCOC(=O)c1cccc(-c2c[c]ccc2)c1 + hydrogen atom ([H]) | 112.7 |
| C-H | NCCOC(=O)c1c[c]cc(-c2ccccc2)c1 + hydrogen atom ([H]) | 112.9 |
| C-H | NCCOC(=O)c1cccc(-c2cc[c]cc2)c1 + hydrogen atom ([H]) | 113.0 |
| C-H | NCCOC(=O)c1[c]c(-c2ccccc2)ccc1 + hydrogen atom ([H]) | 113.2 |
| C-H | NCCOC(=O)c1[c]ccc(-c2ccccc2)c1 + hydrogen atom ([H]) | 113.8 |
| C-C | NCCOC(=O)c1c[c]ccc1 + phenyl radical ([c]1ccccc1) | 118.3 |